A distorted molecule, computed positions (bohr), displacements from the relaxed shape (bohr), forces (hartree/bohr, ±0.00018) and work on the way back, half of force times distance (hartree). Atoms in the order of the SMILES, hydrogens last

C[C@@H]1CC[C@H](CN)C1

23
positions, displacements, forces, work
C -3.831 3.182 -1.358 0.068 -0.134 0.048 -0.0649 0.0661 -0.0219 0.0072
C -1.229 2.522 -0.779 0.000 0.024 -0.026 0.0314 -0.0343 0.0145 0.0006
C 0.399 1.567 -3.041 0.110 0.067 -0.041 -0.0799 -0.1246 0.0751 0.0101
C 2.445 -0.138 -1.749 -0.040 -0.139 0.069 0.0370 0.0964 0.0060 0.0072
C 1.720 -0.595 1.060 0.030 -0.022 0.122 -0.0119 0.0285 -0.0377 0.0028
C 2.153 -3.253 1.558 0.074 0.066 -0.095 0.0003 -0.0443 0.0562 0.0041
N 1.368 -3.748 4.359 -0.024 0.008 0.067 0.1911 -0.0450 -0.0457 0.0040
C -1.019 0.326 1.175 0.052 0.035 0.079 0.0007 -0.0524 -0.1216 0.0057
H -4.982 4.019 0.255 -0.071 0.047 -0.010 0.0187 -0.0167 -0.0095 0.0010
H -5.046 1.696 -2.172 -0.092 -0.040 0.038 0.0115 0.0013 0.0019 0.0005
H -3.987 4.940 -2.736 -0.090 0.094 0.049 0.0078 -0.0373 0.0186 0.0016
H -0.293 4.062 0.111 -0.086 -0.036 0.040 0.0099 0.0210 0.0039 0.0007
H 0.859 2.906 -4.200 -0.065 -0.089 0.067 0.0384 0.0776 -0.0670 0.0069
H -1.005 0.200 -4.136 -0.082 -0.039 -0.036 0.0275 0.0264 0.0165 0.0019
H 4.299 1.077 -1.883 0.066 -0.011 -0.031 -0.0280 -0.0263 0.0062 0.0009
H 2.815 -1.752 -2.775 -0.031 -0.012 0.086 0.0048 -0.0383 -0.0190 0.0007
H 2.730 0.549 2.421 -0.073 -0.029 0.181 0.0112 0.0032 -0.0024 0.0007
H 4.159 -3.855 1.267 0.089 -0.044 -0.164 -0.0136 0.0097 0.0098 0.0016
H 1.095 -4.446 0.268 0.085 0.049 -0.046 -0.0079 -0.0012 -0.0035 0.0003
H -0.282 -3.592 4.536 0.198 -0.134 -0.004 -0.1693 0.0191 0.0131 0.0181
H 1.787 -5.629 4.792 0.066 -0.054 0.016 -0.0037 0.0248 -0.0046 0.0008
H -1.523 0.745 2.909 0.131 -0.049 -0.099 -0.0333 0.0223 0.0862 0.0070
H -2.338 -1.239 0.265 -0.019 -0.014 -0.162 0.0222 0.0240 0.0248 0.0024

Sum of the work: 0.0869 hartree. Energy above the relaxed shape: 0.0832 hartree